Computed bond dissociation enthalpies (isolated molecules, 298.15 K, ±0.5 kcal/mol)

N#CCC(=O)C=CCN

{"bond": "C-N", "radicals_formed": "[CH2]C=CC(=O)CC#N + [NH2]", "bond_dissociation_enthalpy_kcal_per_mol": 68.1}
{"bond": "C-H", "radicals_formed": "N#CCC(=O)C=C[CH]N + [H]", "bond_dissociation_enthalpy_kcal_per_mol": 70.3}
{"bond": "C-C", "radicals_formed": "[CH2]C#N + NCC=C[C]=O", "bond_dissociation_enthalpy_kcal_per_mol": 74.6}
{"bond": "C-H", "radicals_formed": "N#C[CH]C(=O)C=CCN + [H]", "bond_dissociation_enthalpy_kcal_per_mol": 89.0}
{"bond": "C-C", "radicals_formed": "[CH]=CC(=O)CC#N + [CH2]N", "bond_dissociation_enthalpy_kcal_per_mol": 95.2}
{"bond": "C-C", "radicals_formed": "N#CC[C]=O + [CH]=CCN", "bond_dissociation_enthalpy_kcal_per_mol": 99.8}
{"bond": "N-H", "radicals_formed": "N#CCC(=O)C=CC[NH] + [H]", "bond_dissociation_enthalpy_kcal_per_mol": 100.8}
{"bond": "C-H", "radicals_formed": "N#CCC(=O)[C]=CCN + [H]", "bond_dissociation_enthalpy_kcal_per_mol": 107.8}
{"bond": "C-H", "radicals_formed": "N#CCC(=O)C=[C]CN + [H]", "bond_dissociation_enthalpy_kcal_per_mol": 107.9}
{"bond": "C-C", "radicals_formed": "[C]#N + [CH2]C(=O)C=CCN", "bond_dissociation_enthalpy_kcal_per_mol": 112.7}

C=CCC(C)(C)CO

{"bond": "C-C", "radicals_formed": "[CH2]C=C + C[C](C)CO", "bond_dissociation_enthalpy_kcal_per_mol": 73.0}
{"bond": "C-C", "radicals_formed": "C=CC[C](C)C + [CH2]O", "bond_dissociation_enthalpy_kcal_per_mol": 84.8}
{"bond": "C-C", "radicals_formed": "C=CC[C](C)CO + [CH3]", "bond_dissociation_enthalpy_kcal_per_mol": 87.7}
{"bond": "C-H", "radicals_formed": "C=C[CH]C(C)(C)CO + [H]", "bond_dissociation_enthalpy_kcal_per_mol": 87.9}
{"bond": "C-O", "radicals_formed": "[CH2]C(C)(C)CC=C + [OH]", "bond_dissociation_enthalpy_kcal_per_mol": 95.3}
{"bond": "C-H", "radicals_formed": "C=CCC(C)(C)[CH]O + [H]", "bond_dissociation_enthalpy_kcal_per_mol": 95.4}
{"bond": "C-C", "radicals_formed": "[CH]=C + [CH2]C(C)(C)CO", "bond_dissociation_enthalpy_kcal_per_mol": 100.7}
{"bond": "C-H", "radicals_formed": "[CH2]C(C)(CO)CC=C + [H]", "bond_dissociation_enthalpy_kcal_per_mol": 102.6}
{"bond": "O-H", "radicals_formed": "C=CCC(C)(C)C[O] + [H]", "bond_dissociation_enthalpy_kcal_per_mol": 104.6}
{"bond": "C-H", "radicals_formed": "C=[C]CC(C)(C)CO + [H]", "bond_dissociation_enthalpy_kcal_per_mol": 107.0}
{"bond": "C-H", "radicals_formed": "[CH]=CCC(C)(C)CO + [H]", "bond_dissociation_enthalpy_kcal_per_mol": 111.2}

Fc1cscn1

{"bond": "C-H", "radicals_formed": "Fc1cs[c]n1 + [H]", "bond_dissociation_enthalpy_kcal_per_mol": 112.8}
{"bond": "C-H", "radicals_formed": "Fc1[c]scn1 + [H]", "bond_dissociation_enthalpy_kcal_per_mol": 120.9}
{"bond": "C-F", "radicals_formed": "[F] + [c]1cscn1", "bond_dissociation_enthalpy_kcal_per_mol": 127.1}